Calculated tautomeric equilibria (gas phase, 298.15 K, ±1.7 kJ/mol):

tautomer A: tautomer B; ΔH (A to B) (kJ/mol); ΔG (A to B) (kJ/mol)
- c1cc2cc[nH]nc-2n1: c1cc2cc[nH]c2nn1; -36.7; -37.3
- c1cc2ccnc-2[nH]n1: c1cc2cc[nH]c2nn1; -25.0; -25.6